# Calculated effects of one substituent (gas phase, 298.15 K, ±2 kJ/mol)

## Bond dissociation enthalpy

substituent: molecule, product, bond dissociation enthalpy (kJ/mol)
acetyl: CC(=O)c1ncc(S(C)(=O)=O)cn1, CC(=O)c1n[c]c(S(C)(=O)=O)cn1 + [H], 448.9
cyclopropyl: CS(=O)(=O)c1cnc(C2CC2)nc1, CS(=O)(=O)c1[c]nc(C2CC2)nc1 + [H], 449.2
methoxy: COc1ncc(S(C)(=O)=O)cn1, COc1n[c]c(S(C)(=O)=O)cn1 + [H], 450.4
ethynyl: C#Cc1ncc(S(C)(=O)=O)cn1, C#Cc1n[c]c(S(C)(=O)=O)cn1 + [H], 451.5
bromo: CS(=O)(=O)c1cnc(Br)nc1, CS(=O)(=O)c1[c]nc(Br)nc1 + [H], 454.7
trifluoromethyl: CS(=O)(=O)c1cnc(C(F)(F)F)nc1, CS(=O)(=O)c1[c]nc(C(F)(F)F)nc1 + [H], 455.3
methylsulfonyl: CS(=O)(=O)c1cnc(S(C)(=O)=O)nc1, CS(=O)(=O)c1[c]nc(S(C)(=O)=O)nc1 + [H], 455.4
nitro: CS(=O)(=O)c1cnc([N+](=O)[O-])nc1, CS(=O)(=O)c1[c]nc([N+](=O)[O-])nc1 + [H], 460.3

mercapto: FC(F)COCS, FC(F)CO[CH]S + [H], 397.1
oxiranyl: FC(F)COCC1CO1, FC(F)CO[CH]C1CO1 + [H], 401.5
acetamido: CC(=O)NCOCC(F)F, CC(=O)N[CH]OCC(F)F + [H], 401.8
isopropyl: CC(C)COCC(F)F, CC(C)[CH]OCC(F)F + [H], 403.0
chloro: FC(F)COCCl, FC(F)CO[CH]Cl + [H], 405.5
H: COCC(F)F, [CH2]OCC(F)F + [H], 405.9
methoxy: COCOCC(F)F, CO[CH]OCC(F)F + [H], 409.6

## Deprotonation enthalpy

substituent: molecule, product, deprotonation enthalpy (kJ/mol)
cyano: N#CCNS(=O)(=O)CC(F)(F)F, N#CC[N-]S(=O)(=O)CC(F)(F)F, 1359.1
fluoro: O=S(=O)(CC(F)(F)F)NCF, O=S(=O)(CC(F)(F)F)[N-]CF, 1379.6
formyl: O=CCNS(=O)(=O)CC(F)(F)F, O=CC[N-]S(=O)(=O)CC(F)(F)F, 1383.2
hydroxy: O=S(=O)(CC(F)(F)F)NCO, O=S(=O)(CC(F)(F)F)[N-]CO, 1391.3
amino: NCNS(=O)(=O)CC(F)(F)F, NC[N-]S(=O)(=O)CC(F)(F)F, 1401.7
tert-butyl: CC(C)(C)CNS(=O)(=O)CC(F)(F)F, CC(C)(C)C[N-]S(=O)(=O)CC(F)(F)F, 1407.7
isopropyl: CC(C)CNS(=O)(=O)CC(F)(F)F, CC(C)C[N-]S(=O)(=O)CC(F)(F)F, 1411.9
H: CNS(=O)(=O)CC(F)(F)F, C[N-]S(=O)(=O)CC(F)(F)F, 1414.4